## Conformers (computed, gas phase, atoms numbered as in the SMILES, hydrogens last, ±0.4 kJ/mol)

### OC[C@@H]1CO[C@@H]2O[C@H](NCC3CCC3)C[C@@H]2[C@@H]1OC1CCC1

conformer	shape	ΔE (kJ/mol)
1	H23-O1-C2-C3 83°; O1-C2-C3-C4 -71°; O7-C8-N9-C10 66°; C8-N9-C10-C11 -73°; N9-C10-C11-C12 -67°; C2 on C3 axial; O7 on C6 equatorial; C15 on C16 axial; O18 on C17 equatorial	0.00
2	H23-O1-C2-C3 86°; O1-C2-C3-C4 -71°; O7-C8-N9-C10 -60°; C8-N9-C10-C11 151°; N9-C10-C11-C12 -75°; C2 on C3 axial; O7 on C6 equatorial; C15 on C16 axial; O18 on C17 equatorial	0.43
3	H23-O1-C2-C3 70°; O1-C2-C3-C4 -175°; O7-C8-N9-C10 59°; C8-N9-C10-C11 175°; N9-C10-C11-C12 -172°	6.81
4	H23-O1-C2-C3 -180°; O1-C2-C3-C4 -59°; O7-C8-N9-C10 69°; C8-N9-C10-C11 -69°; N9-C10-C11-C12 -164°	10.13
5	H23-O1-C2-C3 83°; O1-C2-C3-C4 -73°; O7-C8-N9-C10 56°; C8-N9-C10-C11 65°; N9-C10-C11-C12 163°; C2 on C3 axial; O7 on C6 equatorial; C15 on C16 axial; O18 on C17 equatorial	10.72

### OC[C@@H]1CO[C@H]2O[C@@H](NCC3CCC3)C[C@H]2[C@@H]1OC1CCC1

conformer	shape	ΔE (kJ/mol)
1	H23-O1-C2-C3 -53°; O1-C2-C3-C4 -171°; O7-C8-N9-C10 -56°; C8-N9-C10-C11 -177°; N9-C10-C11-C12 -51°; C2 on C3 axial; O7 on C6 axial; C15 on C16 equatorial; O18 on C17 equatorial; hydrogen bond O1-H···O18 2.02 Å	0.00
2	H23-O1-C2-C3 173°; O1-C2-C3-C4 -69°; O7-C8-N9-C10 -62°; C8-N9-C10-C11 -179°; N9-C10-C11-C12 70°; C2 on C3 equatorial; O7 on C6 equatorial; C15 on C16 axial; O18 on C17 axial	8.46
3	H23-O1-C2-C3 -50°; O1-C2-C3-C4 -171°; O7-C8-N9-C10 57°; C8-N9-C10-C11 -159°; N9-C10-C11-C12 173°; hydrogen bond O1-H···O18 1.98 Å	14.29
4	H23-O1-C2-C3 -68°; O1-C2-C3-C4 -63°; O7-C8-N9-C10 -61°; C8-N9-C10-C11 180°; N9-C10-C11-C12 -67°	20.41
5	H23-O1-C2-C3 -68°; O1-C2-C3-C4 -63°; O7-C8-N9-C10 -61°; C8-N9-C10-C11 -171°; N9-C10-C11-C12 -52°	23.11

### OC[C@@H]1COC[C@H]2CCSC[C@@H]12

conformer	shape	ΔE (kJ/mol)
1	H13-O1-C2-C3 -178°; O1-C2-C3-C4 69°; C2 on C3 equatorial; C8 on C7 axial; C11 on C12 equatorial; C6 on C7 equatorial; C3 on C12 axial	0.00
2	H13-O1-C2-C3 46°; O1-C2-C3-C4 -166°; C2 on C3 equatorial; C8 on C7 axial; C11 on C12 equatorial; C6 on C7 equatorial; C3 on C12 axial	2.36
3	H13-O1-C2-C3 -73°; O1-C2-C3-C4 73°; C2 on C3 equatorial; C8 on C7 axial; C11 on C12 equatorial; C6 on C7 equatorial; C3 on C12 axial	2.74
4	H13-O1-C2-C3 -173°; O1-C2-C3-C4 -54°; C2 on C3 equatorial; C8 on C7 axial; C11 on C12 equatorial; C6 on C7 equatorial; C3 on C12 axial	3.67
5	H13-O1-C2-C3 85°; O1-C2-C3-C4 -61°; C2 on C3 axial; C8 on C7 equatorial; C11 on C12 axial; C6 on C7 axial; C3 on C12 equatorial	10.25

### OC[C@@H]1COC[C@H]2CCSC[C@H]12

conformer	shape	ΔE (kJ/mol)
1	H13-O1-C2-C3 -44°; O1-C2-C3-C4 64°; C2 on C3 axial; C8 on C7 equatorial; C11 on C12 equatorial; C6 on C7 equatorial; C3 on C12 equatorial; hydrogen bond O1-H···O5 2.07 Å	0.00
2	H13-O1-C2-C3 172°; O1-C2-C3-C4 -65°; C2 on C3 axial; C8 on C7 equatorial; C11 on C12 equatorial; C6 on C7 equatorial; C3 on C12 equatorial	6.83
3	H13-O1-C2-C3 178°; O1-C2-C3-C4 -159°; C2 on C3 axial; C8 on C7 equatorial; C11 on C12 equatorial; C6 on C7 equatorial; C3 on C12 equatorial	9.50
4	H13-O1-C2-C3 82°; O1-C2-C3-C4 68°; C2 on C3 axial; C8 on C7 equatorial; C11 on C12 equatorial; C6 on C7 equatorial; C3 on C12 equatorial	24.66
5	H13-O1-C2-C3 -175°; O1-C2-C3-C4 66°	29.07